Calculated positions (Å) and forces (eV/Å, ±0.009), distorted molecules. Atoms in the order of the SMILES, hydrogens last

Cc1ccc(-c2cc(CO)on2)cc1

Energy above the relaxed shape: 2.695 eV

C1: at (-0.399, 4.722, -0.367); force (-3.465, -2.663, -0.593)
C2: at (-0.310, 3.174, -0.307); force (-1.249, 0.557, -2.957)
C3: at (-0.598, 2.404, -1.489); force (1.091, -0.738, -0.498)
C4: at (-0.447, 0.966, -1.473); force (-2.245, 3.102, -1.858)
C5: at (-0.222, 0.393, -0.257); force (0.208, -1.842, -0.675)
C6: at (-0.136, -1.023, -0.168); force (0.822, -6.927, -1.494)
C7: at (0.308, -1.946, 0.823); force (0.161, 0.033, 2.931)
C8: at (0.182, -3.251, 0.271); force (3.596, 1.611, 9.813)
C9: at (0.544, -4.547, 1.000); force (-2.531, -1.536, -7.819)
O10: at (1.659, -5.236, 0.320); force (-0.690, 0.750, 2.779)
O11: at (-0.189, -3.175, -0.879); force (-1.493, -1.301, -5.409)
N12: at (-0.347, -1.927, -1.241); force (-1.429, 5.570, -1.564)
C13: at (-0.013, 1.099, 0.872); force (1.094, 0.215, 2.923)
C14: at (-0.062, 2.476, 0.834); force (0.473, 0.463, 1.780)
H15: at (-0.810, 5.038, 0.574); force (0.463, 0.666, 0.411)
H16: at (0.493, 5.090, -0.693); force (2.531, 1.399, -0.207)
H17: at (-1.153, 5.021, -1.153); force (0.683, -0.446, 0.771)
H18: at (-0.795, 2.901, -2.488); force (0.106, -0.506, 1.484)
H19: at (-0.820, 0.394, -2.366); force (0.957, 0.439, 1.092)
H20: at (0.614, -1.692, 1.935); force (-0.632, -0.789, -2.590)
H21: at (0.708, -4.434, 1.956); force (1.430, 0.845, 4.747)
H22: at (-0.425, -5.153, 0.898); force (1.371, 0.236, 0.230)
H23: at (1.472, -5.263, -0.594); force (-0.458, 0.004, -1.422)
H24: at (0.300, 0.572, 1.846); force (-0.777, 0.893, -1.684)
H25: at (0.119, 3.019, 1.762); force (-0.016, -0.034, -0.193)

CC(=O)[C@](N)(O)CC(C)C

Energy above the relaxed shape: 0.284 eV

C1: at (0.671, -2.427, -0.191); force (-0.004, -0.030, -0.003)
C2: at (-0.318, -1.595, -0.950); force (-0.008, 0.025, -0.048)
O3: at (-0.491, -1.715, -2.146); force (-0.006, -0.011, 0.034)
C4: at (-1.196, -0.591, -0.175); force (0.003, -0.024, -0.009)
N5: at (-2.041, -1.424, 0.665); force (0.023, 0.007, -0.022)
O6: at (-1.921, 0.174, -1.106); force (-0.004, 0.008, 0.028)
C7: at (-0.413, 0.348, 0.744); force (0.058, -0.045, -0.037)
C8: at (0.360, 1.478, 0.070); force (-0.180, 0.635, 0.859)
C9: at (1.550, 1.053, -0.711); force (-1.631, -2.789, -3.530)
C10: at (0.879, 2.435, 1.136); force (-0.299, 0.239, 0.300)
H11: at (1.559, -1.827, 0.007); force (0.008, 0.006, -0.003)
H12: at (0.253, -2.738, 0.762); force (0.004, 0.005, -0.004)
H13: at (0.954, -3.285, -0.793); force (-0.003, 0.018, 0.012)
H14: at (-2.671, -1.959, 0.079); force (-0.002, -0.001, -0.001)
H15: at (-2.619, -0.825, 1.240); force (-0.015, 0.008, 0.015)
H16: at (-1.792, -0.259, -1.962); force (0.013, -0.012, -0.015)
H17: at (-1.154, 0.796, 1.413); force (0.032, 0.017, -0.027)
H18: at (0.252, -0.244, 1.378); force (-0.007, -0.001, 0.003)
H19: at (-0.342, 2.015, -0.570); force (0.097, -0.047, -0.061)
H20: at (1.186, 0.349, -1.611); force (0.751, 1.344, 1.711)
H21: at (2.040, 1.835, -1.237); force (0.498, 0.859, -0.037)
H22: at (2.241, 0.435, -0.191); force (0.691, -0.215, 0.789)
H23: at (1.416, 3.269, 0.683); force (-0.022, -0.025, 0.000)
H24: at (0.065, 2.844, 1.735); force (0.008, 0.045, 0.061)
H25: at (1.568, 1.924, 1.812); force (-0.005, -0.017, -0.012)

O=[N+]([O-])c1ccc(/C=C/C=C\CCl)cc1

Energy above the relaxed shape: 9.267 eV

O1: at (-0.612, 4.911, 1.893); force (-2.475, 0.196, 0.246)
N2: at (-1.673, 4.159, 1.943); force (13.176, 1.082, -3.512)
O3: at (-2.633, 4.340, 2.416); force (-12.759, 4.572, 6.283)
C4: at (-1.446, 2.924, 1.504); force (6.465, -3.985, -2.583)
C5: at (-2.402, 1.963, 1.557); force (6.933, -3.300, -4.240)
C6: at (-2.158, 0.769, 0.820); force (4.229, 1.364, -0.753)
C7: at (-0.910, 0.318, 0.115); force (-0.979, 9.134, 6.639)
C8: at (-0.849, -0.939, -0.284); force (5.051, -6.544, -4.509)
C9: at (0.492, -1.548, -0.800); force (-5.759, -0.921, 1.788)
C10: at (0.646, -3.001, -1.299); force (-10.150, 5.178, 3.011)
C11: at (1.706, -3.586, -1.578); force (3.957, -3.203, -4.029)
C12: at (3.056, -3.025, -1.451); force (0.031, 2.249, -0.665)
Cl13: at (3.827, -2.602, -3.095); force (-0.529, -0.579, 1.108)
C14: at (0.174, 1.367, 0.499); force (2.248, -0.959, -3.482)
C15: at (0.009, 2.696, 1.072); force (-16.832, -16.245, -1.383)
H16: at (-3.283, 2.219, 1.748); force (-7.189, 1.701, 2.187)
H17: at (-2.815, 0.034, 0.721); force (-3.585, -2.550, 0.037)
H18: at (-1.762, -1.519, -0.423); force (0.214, 0.114, 0.141)
H19: at (1.235, -0.886, -0.490); force (1.797, 0.415, -0.158)
H20: at (-0.545, -3.532, -1.381); force (3.868, 1.458, -0.091)
H21: at (1.513, -4.409, -2.311); force (1.020, -0.053, 1.223)
H22: at (3.582, -3.775, -0.968); force (1.919, -1.168, 0.525)
H23: at (3.163, -2.066, -0.873); force (-0.490, -1.118, -0.540)
H24: at (1.297, 1.028, -0.154); force (-3.137, 1.562, 2.481)
H25: at (0.648, 3.244, 1.066); force (12.973, 11.601, 0.278)

C=CN(C)CCC#N

Energy above the relaxed shape: 0.600 eV

C1: at (0.086, 1.777, -1.906); force (0.006, -0.013, -0.042)
C2: at (-0.474, 1.307, -0.783); force (0.161, -0.412, -0.274)
N3: at (-0.719, -0.019, -0.469); force (-0.125, -1.432, 0.205)
C4: at (-0.248, -1.133, -1.345); force (2.786, 8.940, -3.701)
C5: at (-0.667, -0.362, 0.932); force (-0.105, 0.197, 0.116)
C6: at (0.768, -0.428, 1.483); force (0.011, -0.005, 0.045)
C7: at (0.768, -0.768, 2.904); force (0.003, 0.022, -0.063)
N8: at (0.718, -1.039, 4.027); force (-0.002, -0.011, 0.043)
H9: at (0.456, 1.132, -2.689); force (0.000, -0.016, -0.001)
H10: at (0.150, 2.842, -2.057); force (0.001, 0.006, -0.009)
H11: at (-0.822, 1.998, -0.023); force (0.002, -0.062, 0.030)
H12: at (0.880, -0.984, -1.488); force (-1.186, -0.772, 0.317)
H13: at (-0.644, -0.852, -2.373); force (0.225, -0.878, 1.132)
H14: at (-0.508, -2.002, -1.038); force (-1.776, -5.549, 2.127)
H15: at (-1.156, -1.324, 1.080); force (-0.010, 0.004, 0.028)
H16: at (-1.230, 0.383, 1.493); force (0.000, -0.013, 0.058)
H17: at (1.347, -1.180, 0.948); force (0.014, 0.001, -0.005)
H18: at (1.264, 0.533, 1.346); force (-0.005, -0.008, -0.003)